**Computed conformers (isolated molecules, atoms numbered as in the SMILES, hydrogens last, machine-learned potential, ±0.1 kcal/mol)**

O=C(N[C@@H]1CC[C@@H](F)C1)[C@H]1CCCS1:

conformer  shape                                                  ΔE (kcal/mol)
1          O1-C2-N3-C4 1°; C2-N3-C4-C5 57°; O1-C2-C10-C11 63°     0.00
2          O1-C2-N3-C4 0°; C2-N3-C4-C5 57°; O1-C2-C10-C11 78°     0.72
3          O1-C2-N3-C4 -2°; C2-N3-C4-C5 -175°; O1-C2-C10-C11 75°  1.53
4          O1-C2-N3-C4 -1°; C2-N3-C4-C5 65°; O1-C2-C10-C11 76°    2.22

CC(=O)/C=C/[C@@H](Br)C=O:

conformer  shape                                                   ΔE (kcal/mol)
1          C1-C2-C4-C5 2°; C4-C5-C6-Br7 112°; C5-C6-C8-O9 0°       0.00
2          C1-C2-C4-C5 1°; C4-C5-C6-Br7 119°; C5-C6-C8-O9 123°     0.66
3          C1-C2-C4-C5 -178°; C4-C5-C6-Br7 120°; C5-C6-C8-O9 123°  0.77
4          C1-C2-C4-C5 -177°; C4-C5-C6-Br7 112°; C5-C6-C8-O9 3°    1.25
5          C1-C2-C4-C5 2°; C4-C5-C6-Br7 9°; C5-C6-C8-O9 6°         1.67

CC(=O)/C=C\[C@@H](Br)C=O:

conformer  shape                                                    ΔE (kcal/mol)
1          C1-C2-C4-C5 176°; C4-C5-C6-Br7 102°; C5-C6-C8-O9 3°      0.00
2          C1-C2-C4-C5 -169°; C4-C5-C6-Br7 153°; C5-C6-C8-O9 -2°    0.51
3          C1-C2-C4-C5 -179°; C4-C5-C6-Br7 -83°; C5-C6-C8-O9 53°    2.24
4          C1-C2-C4-C5 -159°; C4-C5-C6-Br7 146°; C5-C6-C8-O9 -117°  2.39